Bonds broken and formed, computed (gas phase, 298.15 K, bond dissociation enthalpies in kJ/mol, ±2 kJ/mol):

CP(C)C(O)=CC(=O)CCCO + hydrogen chloride, Cl → CP(C)C(O)=CC(=O)C(Cl)CCO + hydrogen, [H][H]
Broken: C-H in CP(C)C(O)=CC(=O)CCCO 379.8, Cl-H in hydrogen chloride, Cl 431.1
Formed: C-Cl in CP(C)C(O)=CC(=O)C(Cl)CCO 305.0, H-H in hydrogen, [H][H] 435.4
ΔH = 810.9 - 740.4 = 70.5 kJ/mol

CP(C)CC(=O)C=C(O)C1CCC1 + hydrogen, [H][H] → CP(C)CC=O + C=C(O)C1CCC1
Broken: C-C in CP(C)CC(=O)C=C(O)C1CCC1 457.5, H-H in hydrogen, [H][H] 435.4
Formed: C-H in CP(C)CC=O 370.1, C-H in C=C(O)C1CCC1 472.1
ΔH = 892.9 - 842.2 = 50.7 kJ/mol